Molecules heated until they break, 1.5 ps at each temperature, calculated

SMILES	first breaks at (K)	bonds broken	pieces
C=COC(=O)C(F)(F)B1NB(C(=O)OCl)NB(P)N1C12CC(C(=O)OCl)(C1)C2	3200	B–C, 2 Cl–O and 2 C–C	C10H13B3Cl2F2N3O4P and CO2
N#CC#CC(=O)[PH]1=N[PH2]=N[PH](C(=O)C#CC#N)=N1	3200	C–C and C–P	C5H4N5OP3 and C3O
ONN[SiH2]C12C3C4C1C1([SiH2]NNO)C2C3C41[SiH2]NNO	3200	3 C–C, 2 N–H, N–N, 2 N–O, 2 N–Si and Si–H	C8H12NSi3, H2N2, H2NO, 2 H2O (water) and N2 (nitrogen)
CC(C)(c1ccccc1)[SiH](CF)[Si](C[N+](=O)[O-])(NBr)C(C)(C)/C=C/NNS	2500	C–Si and Si–Si	C11H16FNO2Si and C5H12BrN3SSi
CC(C)(C)OC(=O)C(=O)C12CC3CC(CC(C(=O)NCN)(C3)C1)C2	4000	7 C–C, 3 C–H and C–O	C7H8, C2H6N2O, C3H5, C3H4, CH3 and 3 other small pieces
NN=NB1NB(N=NN)N(N=NN)B(N=NN)N1	2500	2 B–N and 4 N–N	B3H4N6, 3 H2N and 3 N2
C1C2CC3CC1CC(NC14CC5CC(CC(C5)C1)C4)(C2)C3	none up to 4000	none	C20H31N
O=C(O)NOSc1ccc2ccc3ccc(SONC(=O)O)c4ccc1c2c34	2500	N–O	C17H10NO4S2 and CH2NO2
CC(C)(C(=O)NCl)[Si]1([SiH2]/N=N/[SiH3])O[Si](Cl)(B/C=C/S)O[Si](SPC#C[SiH3])(C(=O)O/C=C/Cl)O1	2500	2 N–Si, P–H and Si–H	C11H17BCl3NO6PS2Si5, H3Si, N2 (nitrogen) and H2
C(#CC12CC3CC(C#C[SiH2]NC4CC4)(C1)CC(C#C[SiH2]NC1CC1)(C3)C2)[SiH2]NC1CC1	4000	C–C, C–H, C–Si and Si–H	C22H30N2Si2 and C3H7NSi
N#CS(=O)(=O)C12CC3CC(CC(C3)C1)C2	3200	2 C–C, 2 C–H and 2 C–S	C10H14, CHN and SO2
[SiH3]OOCc1sc(COO[SiH3])c(COO[SiH3])c1COO[SiH3]	3200	C–H, 2 O–O and 2 Si–H	C8H16O7SSi3, SiH2O and H2
O=C(NS)NC(=O)C1COC(O)COC(SSSS[N+](=O)[O-])CO1	1800	N–S	C8H13N2O6S5 and NO2
C=CSPc1cc(PSC=C)c(PSC=C)c(PSC=C)c1PSC=C	3200	2 C–P, 2 C–S and P–S	C14H16P3S3, C2H3 and 2 PHS
BPNC(=O)[SiH2][PH]1=NP([SiH2]C(=O)NPB)([SiH2]C(=O)NPB)=N[PH2]=N1	2500	C–Si, N–H, P–Si and Si–H	CH13BN4OP4Si2, CH5BNOPSi and CH3BNOP
C=C/N=N/OOPc1ccc2ccc3cc(N=[N+]=[N-])cc4ccc1c2c34	1000	O–O	C16H9N3OP and C2H3N2O
B/N=N/C12CC(SS[Si](BF)(C#CC34CC5CC(CC(C5)C3)C4)NNBr)(C1)C2	1800	Br–N, B–Si and N–Si	C17H23BN2S2Si, BHBrF and H2N2
O=C(N[SiH2]c1ccccc1)C1C(C(=O)N[SiH2]c2ccccc2)C(C(=O)N[SiH2]c2ccccc2)C1C(=O)N[SiH2]c1ccccc1	4000	2 C~C, 2 C–C, C–H, C–N, N–Si and 4 Si–H	C14H14N2O2Si2, C7H8NOSi, C6H8NSi, C4H4, CO (carbon monoxide) and 2 H
C=CNC(=O)C(F)(F)OO[SiH2]OOC(F)(F)C(=O)NC=C	1800	C–C, N–H and O–O	C5H7F4NO5Si and C3H3NO
CB1N(C(C)(C)C)BN(C(=O)OBr)BN1C12CC(O[N+](=O)[O-])(C1)C2	3200	Br–O, B–C, B–N, 3 C–C, C–H, C–O and N–O	C9H17B3N3O2, C2H2O, NO2 and HBr

* * *

SMILES                                                                                                                 first breaks at (K)  bonds broken                                pieces
[N-]=[N+]=N/C=C/SSNNN[SiH2]N                                                                                           2500                 C–N, C–S and N–N                            SiH6N3, C2H2, HNS2 and N3
FC(F)(F)C1CC12CC2C(F)(F)F                                                                                              3200                 3 C–C                                       C4H3F3 and C3H3F3
c1cc([PH]2=N[PH2]=N[PH](c3ccc(C4CCCCC4)cc3)=N2)ccc1C1CCCCC1                                                            4000                 3 C–C, 3 C–H, C–P and P–H                   C12H14, C7H9N3P3, C3H5, C2H4 (ethylene) and 2 H
CONNC12CC(NNOC)(C1)C2                                                                                                  2500                 N–O                                         C6H13N4O and CH3O
C=CC12CC(C#CN=N[SiH2][SiH](N=NC#CC34CC(C=C)(C3)C4)N=NC#CC34CC(C=C)(C3)C4)(C1)C2                                        3200                 6 C–C, 3 C–N, 3 N–Si, Si–H and Si–Si        C9H9Si, 2 C9H9, H3Si and 3 N2
[N-]=[N+]=NSSC12CC(SSN=[N+]=[N-])(C1)C2                                                                                1800                 2 N=N                                       C5H6N2S4 and 2 N2
C=CC(F)(F)NSC1CCCC(SNC(F)(F)C=C)C1                                                                                     3200                 C–C, C–H and C–S                            C9H13F2NS, C3H4F2NS and H
O=C(O)[SiH2]c1ccsc1[SiH2]C(=O)O                                                                                        3200                 C–O and C–Si                                C5H8O3SSi2 and CO (carbon monoxide)
O[SiH2]c1cc2ccccc2cc1[SiH2]O                                                                                           none up to 4000      none                                        C10H12O2Si2
FC(F)(F)OSSC12C3C4C1C1(SSOC(F)(F)F)C2C3(SSOC(F)(F)F)C41SSOC(F)(F)F                                                     3200                 4 C–C and C–S                               C11H4F9O3S6 and CF3OS2
N#Cc1ccc2c(c1)C1(C#N)c3ccccc3C2c2ccccc21                                                                               none up to 4000      none                                        C22H12N2
C=CC12CC(SC34C5C6C3(C#CC(=O)OSC(F)(F)F)C3(C=CCC78CC9CC(CC(C9)C7)C8)C4C5(C45CC(SSC(=O)O)(C4)C5)C63C=COOC(F)(F)F)(C1)C2  1000                 O–O                                         C40H40F3O5S4 and CF3O
CC(C)(N=N[SiH2][SiH](N=NC(C)(C)[N+](=O)[O-])N=NC(C)(C)[N+](=O)[O-])[N+](=O)[O-]                                        1800                 2 C–N and N–Si                              C6H15N5O2Si2, C3H6NO2, NO2 and N2
O=C(O[SiH3])N(O)BBC12CC3CC(CC(C3)C1)C2                                                                                 4000                 B–B, 2 B–H, B–N, 6 C–C, 4 C–H and O–H       C8H14B2, CH5NO3Si and C2H2
O=C(OPBr)c1ccc(C2CC23CC3c2ccc(C(=O)OPBr)cc2)cc1                                                                        3200                 C=O, C–C, C–H and O–P                       C19H14BrO3P, PHBrO and H
FC(F)(F)/N=N/OOPC(POO/N=N/C(F)(F)F)POO/N=N/C(F)(F)F                                                                    1000                 O–O                                         C3H4F6N4O5P3 and CF3N2O
O=C(C#Cc1ccc([SiH3])cc1)C1COC(C(=O)C#Cc2ccc([SiH3])cc2)COC(C(=O)C#Cc2ccc([SiH3])cc2)CO1                                4000                 3 C–C and 3 C–O                             C11H10OSi, 2 C9H7OSi, C2H3O, CH2O and CHO
CONN[SiH2][SiH2]C(F)(F)/C=C/C(C)(C)C1CCCCC1                                                                            2500                 N–O                                         C12H25F2N2Si2 and CH3O
O=[N+]([O-])SSBC(C=CPC12CC([SiH3])(C1)C2)C(F)(F)C#CC(F)F                                                               3200                 B–S, 2 C–C, 2 C–H, C–Si, N–S, P–H and Si–H  C12H10BF4PS2, H3Si, NO2 and 2 H
O=C/C=C/NNN[SiH2]C(=O)C1CC1                                                                                            2500                 C–Si and N–N                                C3H5N2O, C4H5O and SiH3N

* * *

| SMILES | first breaks at (K) | bonds broken | pieces |
| --- | --- | --- | --- |
| C1CC1NPPc1c(PPNC2CC2)c(PPNC2CC2)c(PPNC2CC2)c(PPNC2CC2)c1PPNC1CC1 | 2500 | C–C, C–P, N–P and 2 P–P | C12H20N2P8, C3H8NP2, 2 C3H7NP and C3H6N |
| C=C/N=N/[SiH2]C#C[Si]1(C#C[SiH2]/N=N/C=C)O[Si](C#C[SiH2]/N=N/C=C)(C#C[SiH2]/N=N/C=C)O[Si](C#C[SiH2]/N=N/C=C)(C#C[SiH2]/N=N/C=C)O1 | 3200 | 3 C–H, 3 C–N and 3 N–Si | C18H21N6O3Si9, 2 C2H3, C2H2, 3 N2 (nitrogen) and H |
| Cc1ccc([SiH](c2ccc(C)cc2)[Si](c2ccc(C)cc2)(c2ccc(C)cc2)c2ccc(C)cc2)cc1 | none up to 4000 | none | C35H36Si2 |
| CC(C)(C)[PH]1=N[PH](O)=N[PH](OOC(F)(F)F)=N1 | 2500 | O–O | C4H13N3O2P3 and CF3O |
| CO/N=N/OOc1cscc1C(C)(C)C12CC(C34CC5CC(CC(C5)C3)C4)(C1)C2 | 1000 | O–O | C22H29OS and CH3N2O2 |
| [SiH3]OC1C(O[SiH3])C(O[SiH3])C1O[SiH3] | 4000 | C–C, C–H, C–O and 2 Si–H | C4H10O3Si3, SiH4O and 2 H |
| CC(C)(C)Nc1ccc(NNc2ccc3ccc4ccc(NNc5ccc(NC(C)(C)C)cc5)c5ccc2c3c45)cc1 | 1800 | N–N | C26H25N4 and C10H15N2 |
| CO[SiH2]CS[N+](=O)[O-] | 3200 | N–S | C2H7OSSi and NO2 |
| O=C(Cc1cc2cccc(CC(=O)Oc3ccccc3)c2c(CC(=O)Oc2ccccc2)c1CC(=O)Oc1ccccc1)Oc1ccccc1 | 3200 | 2 C–C and 2 C–O | C28H22O4, 2 C6H5O and 2 CO (carbon monoxide) |
| N#C[SiH2]c1ccc2c(c1)C1c3ccccc3C2([SiH2]C#N)c2cc([SiH2]C#N)ccc21 | 4000 | 2 C–Si and Si–H | C22H16N2Si3 and CHN |
| NC#Cc1ccc(C2CC(F)CC(OSSBr)C2)cc1 | 4000 | Br–S, C–C, C–F, 2 C–H and C–O | C14H14N, S2O, HF and Br |
| CC(C)(C#COO[SiH2][SiH2]C=CONNO)C=O | 1000 | O–O and Si–Si | C2H9N2O3Si2 and C6H7O2 |
| COc1cc(OC)c2c(OC)c(OC)c(OC)c(OC)c2c1OC | 3200 | C–O | C16H19O7 and CH3 |
| [N-]=[N+]=NNc1ccc(C(=O)NO)cc1 | 1800 | N=N | C7H7N3O2 and N2 |
| FC(F)(F)/C=C/NNC12C3C4C5C3C1(NN/C=C/C(F)(F)F)C5C42 | 2500 | C–C and N–N | C11H11F3N3 and C3H3F3N |
| C=CN([SiH3])NNOOC1CC1 | 1000 | C–C and O–O | C2H8N3OSi and C3H5O |
| COC12CC(c3ccc(N(c4ccc(C56CC(OC)(C5)C6)cc4)c4ccc(C56CC(OC)(C5)C6)cc4)cc3)(C1)C2 | 3200 | 5 C–C | C32H32NO2 and C4H7O |
| B/C=C/SS[SiH2]SS/C=C/B | 4000 | 2 B–H, C=C, C–H, S–S and S–Si | C2H4BS2, C2H4BS and SiH2S |
| ONc1ccc(C2CCCC(c3ccc(NO)cc3)C2)cc1 | 3200 | C–N | C18H20NO and H2NO |
| [N-]=[N+]=NOOC1C(OON=[N+]=[N-])C(OON=[N+]=[N-])C1OON=[N+]=[N-] | 1000 | 2 C–C, 4 N=N and 4 O–O | 2 C2H2O2, 4 N2 and 4 NO |

* * *

SMILES	first breaks at (K)	bonds broken	pieces
SSOO[Si]1(OOSS)O[Si](OOSS)(OOSS)O[Si](OOSS)(OOSS)O1	1000	6 O–O, O–Si, S–H and S–S	Si3H3S6O11, 2 HS2O, SO2 and HS
O=C(O)COOC12CC(OOCC(=O)O)(C1)C2	2500	4 C–C and 2 O–O	C5H6O2, 2 CHO2 and 2 CH2O
CO/C=C/B[SiH2]NF	4000	B–C, B–H, B–Si, C–H, 2 C–O, F–N and Si–H	SiH3N, CH3, C2H2, BHO and F
PB[SiH2]N([SiH2]BP)[SiH2]BP	3200	2 B–H, 2 B–P, 3 B–Si, P–H and 3 Si–H	B2P2H5, Si3H5N, BH3 and H2P
O=C(NP)C(C(=O)NP)(C(=O)NP)C(=O)NP	3200	C–C, C–N, N–H and N–P	C4H5N2O3P, CH2NOP, PH3N and H2P
FC(F)(P)BC1COC(C23CC(Cl)(C2)C3)COC([SiH2]OBBr)CO1	3200	B–C, B–H, 2 C–C, C–Cl, C–F, 2 C–H, 2 C–O, C–P and C–Si	C12H15BF2O3, BSiH3BrO, H2P and HCl
[N-]=[N+]=NSPPC12CC3CC(C1)CC(C(=O)NC(O)(F)F)(C3)C2	2500	N=N and P–S	C12H18F2NO2P2, N2 and NS
N#CCC1COC(C#N)COC(OON)CO1	1800	C–C, C–O and O–O	C8H9N2O3, H2NO and CH2O